Vibrations of C[C@H]1C[C@@H](CO)C(=O)O1, C6H10O3 (computed, gas phase, harmonic):

Vibrational wavenumbers, cm⁻¹: 75, 126, 154, 208, 240, 299, 323, 387, 472, 520, 563, 609, 649, 716, 787, 886, 921, 968, 991, 1038, 1092, 1102, 1128, 1156, 1166, 1210, 1228, 1236, 1275, 1334, 1361, 1379, 1397, 1403, 1431, 1459, 1493, 1499, 1508, 1519, 1821, 2998, 3039, 3047, 3048, 3053, 3096, 3126, 3130, 3140, 3754
Zero-point energy: 4.374 eV
Entropy at 298.15 K (vibrations below 60 cm^-1 counted as 60): 380.8 J/(mol K)
Rotational constants (GHz): 3.393, 1.131, 0.903